Computed conformers (gas phase, atoms numbered as in the SMILES, hydrogens last, ±0.4 kJ/mol):

CC(C)C[C@H](C#N)C(F)F

conformer: shape | ΔE (kJ/mol)
- 1: C1-C2-C4-C5 177°; C2-C4-C5-C6 -57°; C4-C5-C8-F9 -178° | 0.0
- 2: C1-C2-C4-C5 178°; C2-C4-C5-C6 -56°; C4-C5-C8-F9 64° | 2.9
- 3: C1-C2-C4-C5 62°; C2-C4-C5-C6 -82°; C4-C5-C8-F9 -178° | 6.1
- 4: C1-C2-C4-C5 58°; C2-C4-C5-C6 -176°; C4-C5-C8-F9 -75° | 6.2
- 5: C1-C2-C4-C5 177°; C2-C4-C5-C6 76°; C4-C5-C8-F9 -171° | 7.5

CC(C)C[C@H](C#N)[C@@H]1CO1

- 1: C1-C2-C4-C5 179°; C2-C4-C5-C6 -56°; C4-C5-C8-C9 -90° | 0.0
- 2: C1-C2-C4-C5 -174°; C2-C4-C5-C6 -174°; C4-C5-C8-C9 -96° | 3.3
- 3: C1-C2-C4-C5 62°; C2-C4-C5-C6 -84°; C4-C5-C8-C9 26° | 3.7
- 4: C1-C2-C4-C5 -151°; C2-C4-C5-C6 64°; C4-C5-C8-C9 153° | 6.5
- 5: C1-C2-C4-C5 63°; C2-C4-C5-C6 -81°; C4-C5-C8-C9 -90° | 6.6

CC(C)C[C@H](C#N)N(C)C

- 1: C1-C2-C4-C5 -180°; C2-C4-C5-C6 177°; C4-C5-N8-C9 64° | 0.0
- 2: C1-C2-C4-C5 176°; C2-C4-C5-C6 -61°; C4-C5-N8-C9 -170° | 2.0
- 3: C1-C2-C4-C5 -174°; C2-C4-C5-C6 -84°; C4-C5-N8-C9 -171° | 5.6
- 4: C1-C2-C4-C5 -82°; C2-C4-C5-C6 -172°; C4-C5-N8-C9 -168° | 7.1
- 5: C1-C2-C4-C5 -81°; C2-C4-C5-C6 -174°; C4-C5-N8-C9 -169° | 7.9